# Enthalpies of homolysis, calculated (isolated molecules, 298.15 K, some bonds left out, ±0.5 kcal/mol)

## CCCC(N)COC

bond: radicals formed | enthalpy of homolysis (kcal/mol)
- C-C: CCC[CH]N + [CH2]OC | 80.6
- C-C: [CH2]CC + COC[CH]N | 82.2
- C-O: CCCC(N)C[O] + [CH3] | 83.6
- C-O: [CH2]C(N)CCC + C[O] | 87.0
- C-N: CCC[CH]COC + [NH2] | 87.4
- C-C: [CH2]C + [CH2]C(N)COC | 88.4
- C-C: [CH3] + [CH2]CC(N)COC | 88.8
- C-H: CCC[C](N)COC + [H] | 91.2
- C-H: CCCC(N)[CH]OC + [H] | 95.7
- C-H: [CH2]OCC(N)CCC + [H] | 96.2
- C-H: C[CH]CC(N)COC + [H] | 97.8
- C-H: CC[CH]C(N)COC + [H] | 99.4
- N-H: CCCC([NH])COC + [H] | 100.2
- C-H: [CH2]CCC(N)COC + [H] | 101.4

## COc1nc(C(C)C)cc(C(C)(C)C)n1

- C-C: COc1nc([C](C)C)cc(C(C)C)n1 + [CH3] | 76.4
- C-C: C[CH]c1cc(C(C)(C)C)nc(OC)n1 + [CH3] | 78.1
- C-O: [CH3] + CC(C)c1cc(C(C)(C)C)nc([O])n1 | 79.9
- C-H: COc1nc([C](C)C)cc(C(C)(C)C)n1 + [H] | 86.7
- C-C: COc1n[c]cc(C(C)C)n1 + C[C](C)C | 96.5
- C-C: COc1n[c]cc(C(C)(C)C)n1 + C[CH]C | 98.2
- C-H: [CH2]Oc1nc(C(C)C)cc(C(C)(C)C)n1 + [H] | 98.6
- C-H: [CH2]C(C)c1cc(C(C)(C)C)nc(OC)n1 + [H] | 102.3
- C-O: C[O] + CC(C)c1cc(C(C)(C)C)n[c]n1 | 106.8
- C-H: COc1nc(C(C)C)[c]c(C(C)(C)C)n1 + [H] | 114.3

## C=Cc1coc(C2CC2)n1

- C-H: C=Cc1coc([C]2CC2)n1 + [H] | 100.7
- C-H: C=Cc1coc(C2[CH]C2)n1 + [H] | 109.1
- C-H: C=[C]c1coc(C2CC2)n1 + [H] | 110.2
- C-H: [CH]=Cc1coc(C2CC2)n1 + [H] | 112.8
- C-H: C=Cc1[c]oc(C2CC2)n1 + [H] | 121.3
- C-C: C=Cc1co[c]n1 + [CH]1CC1 | 122.8
- C-C: [CH]=C + [c]1coc(C2CC2)n1 | 124.3

## COOCC=CCc1ccccc1

- O-O: C[O] + [O]CC=CCc1ccccc1 | 38.8
- C-O: CO[O] + [CH2]C=CCc1ccccc1 | 54.5
- C-O: [CH3] + [O]OCC=CCc1ccccc1 | 67.3
- C-H: COOCC=C[CH]c1ccccc1 + [H] | 81.7
- C-C: [CH2]C=CCOOC + [c]1ccccc1 | 88.5
- C-C: [CH]=CCOOC + [CH2]c1ccccc1 | 90.1
- C-H: COOCC=[C]Cc1ccccc1 + [H] | 108.7
- C-H: COOC[C]=CCc1ccccc1 + [H] | 109.8
- C-H: COOCC=CCc1c[c]ccc1 + [H] | 112.6
- C-H: COOCC=CCc1[c]cccc1 + [H] | 112.7
- C-H: COOCC=CCc1cc[c]cc1 + [H] | 112.9

## CN(C)CCCS

- C-S: [CH2]CCN(C)C + [SH] | 75.7
- C-N: [CH3] + C[N]CCCS | 78.4
- C-N: C[N]C + [CH2]CCS | 80.2
- C-C: [CH2]N(C)C + [CH2]CS | 81.1
- C-C: [CH2]CN(C)C + [CH2]S | 84.0
- S-H: CN(C)CCC[S] + [H] | 84.6
- C-H: CN(C)[CH]CCS + [H] | 92.5
- C-H: [CH2]N(C)CCCS + [H] | 92.7
- C-H: CN(C)CC[CH]S + [H] | 93.7
- C-H: CN(C)C[CH]CS + [H] | 97.9

## CC(=O)C(N)C(=O)OCc1ccccc1

- C-C: C[C]=O + N[CH]C(=O)OCc1ccccc1 | 63.1
- C-H: CC(=O)[C](N)C(=O)OCc1ccccc1 + [H] | 70.8
- C-N: CC(=O)[CH]C(=O)OCc1ccccc1 + [NH2] | 78.8
- C-C: [CH3] + NC([C]=O)C(=O)OCc1ccccc1 | 86.0
- C-H: CC(=O)C(N)C(=O)O[CH]c1ccccc1 + [H] | 86.9
- C-H: [CH2]C(=O)C(N)C(=O)OCc1ccccc1 + [H] | 96.5
- C-O: CC(=O)C(N)[C]=O + [O]Cc1ccccc1 | 100.6
- N-H: CC(=O)C([NH])C(=O)OCc1ccccc1 + [H] | 101.4
- C-C: [CH2]OC(=O)C(N)C(C)=O + [c]1ccccc1 | 102.5
- C-H: CC(=O)C(N)C(=O)OCc1[c]cccc1 + [H] | 112.5
- C-H: CC(=O)C(N)C(=O)OCc1cc[c]cc1 + [H] | 112.9
- C-H: CC(=O)C(N)C(=O)OCc1c[c]ccc1 + [H] | 112.9

## CC(=O)c1ccnc2c1CCCC2O

- C-H: CC(=O)c1ccnc2c1CCC[C]2O + [H] | 76.1
- C-C: [CH3] + O=[C]c1ccnc2c1CCCC2O | 83.9
- C-O: CC(=O)c1ccnc2c1CCC[CH]2 + [OH] | 84.3
- C-H: CC(=O)c1ccnc2c1[CH]CCC2O + [H] | 84.5
- C-C: C[C]=O + OC1CCCc2[c]ccnc21 | 93.5
- C-H: [CH2]C(=O)c1ccnc2c1CCCC2O + [H] | 95.6
- C-H: CC(=O)c1ccnc2c1C[CH]CC2O + [H] | 98.7
- C-H: CC(=O)c1ccnc2c1CC[CH]C2O + [H] | 100.9
- C-H: CC(=O)c1c[c]nc2c1CCCC2O + [H] | 108.2
- O-H: CC(=O)c1ccnc2c1CCCC2[O] + [H] | 109.6
- C-H: CC(=O)c1[c]cnc2c1CCCC2O + [H] | 112.2

## O=CCCC(=O)O

- C-C: [CH2]C=O + [CH2]C(=O)O | 80.2
- C-C: [CH]=O + [CH2]CC(=O)O | 84.5
- C-H: O=[C]CCC(=O)O + [H] | 90.3
- C-H: O=C[CH]CC(=O)O + [H] | 92.2
- C-C: [CH2]CC=O + O=[C]O | 93.6
- C-H: O=CC[CH]C(=O)O + [H] | 95.5
- C-O: O=[C]CCC=O + [OH] | 110.2
- O-H: [O]C(=O)CCC=O + [H] | 110.5